Bond strengths (calculated, gas phase, 298.15 K, machine-learned potential, ±2 kJ/mol)

CCCNC(=O)NCC(C)=O:

| bond | radicals formed | bond dissociation enthalpy (kJ/mol) |
| --- | --- | --- |
| C-C | [CH3] + [CH2]CNC(=O)NCC(C)=O | 374.6 |
| C-C | [CH2]C + [CH2]NC(=O)NCC(C)=O | 343.9 |
| C-N | [CH2]CC + CC(=O)CNC([NH])=O | 379.5 |
| C-N | CCC[NH] + CC(=O)CN[C]=O | 392.7 |
| C-N | CCCN[C]=O + CC(=O)C[NH] | 393.9 |
| C-N | CCCNC([NH])=O + [CH2]C(C)=O | 357.0 |
| C-C | [CH2]NC(=O)NCCC + C[C]=O | 326.1 |
| C-C | CCCNC(=O)NC[C]=O + [CH3] | 362.8 |
| C-H | [CH2]CCNC(=O)NCC(C)=O + [H] | 422.5 |
| C-H | C[CH]CNC(=O)NCC(C)=O + [H] | 413.3 |
| C-H | CC[CH]NC(=O)NCC(C)=O + [H] | 389.3 |
| N-H | CCC[N]C(=O)NCC(C)=O + [H] | 426.2 |
| N-H | CCCNC(=O)[N]CC(C)=O + [H] | 430.2 |
| C-H | CCCNC(=O)N[CH]C(C)=O + [H] | 330.6 |
| C-H | [CH2]C(=O)CNC(=O)NCCC + [H] | 402.6 |

COC(C)CCC1CC1:

| bond | radicals formed | bond dissociation enthalpy (kJ/mol) |
| --- | --- | --- |
| C-O | [CH3] + CC([O])CCC1CC1 | 351.3 |
| C-O | C[O] + C[CH]CCC1CC1 | 362.1 |
| C-C | CO[CH]CCC1CC1 + [CH3] | 361.2 |
| C-C | C[CH]OC + [CH2]CC1CC1 | 358.3 |
| C-C | [CH2]C(C)OC + [CH2]C1CC1 | 367.9 |
| C-C | [CH2]CC(C)OC + [CH]1CC1 | 412.6 |
| C-H | [CH2]OC(C)CCC1CC1 + [H] | 398.7 |
| C-H | CO[C](C)CCC1CC1 + [H] | 399.6 |
| C-H | [CH2]C(CCC1CC1)OC + [H] | 426.1 |
| C-H | COC(C)[CH]CC1CC1 + [H] | 417.4 |
| C-H | COC(C)C[CH]C1CC1 + [H] | 407.6 |
| C-H | COC(C)CC[C]1CC1 + [H] | 443.8 |
| C-H | COC(C)CCC1[CH]C1 + [H] | 454.5 |

CC(=O)OC(C)(C)C:

| bond | radicals formed | bond dissociation enthalpy (kJ/mol) |
| --- | --- | --- |
| C-C | [CH3] + CC(C)(C)O[C]=O | 382.2 |
| C-O | C[C]=O + CC(C)(C)[O] | 414.3 |
| C-O | CC([O])=O + C[C](C)C | 370.5 |
| C-C | C[C](C)OC(C)=O + [CH3] | 372.4 |
| C-H | [CH2]C(=O)OC(C)(C)C + [H] | 412.0 |
| C-H | [CH2]C(C)(C)OC(C)=O + [H] | 428.8 |

COC(=O)CN=CCC(C)C:

| bond | radicals formed | bond dissociation enthalpy (kJ/mol) |
| --- | --- | --- |
| C-O | [CH3] + CC(C)CC=NCC([O])=O | 367.9 |
| C-O | C[O] + CC(C)CC=NC[C]=O | 420.6 |
| C-C | CO[C]=O + [CH2]N=CCC(C)C | 338.6 |
| C-N | [CH2]C(=O)OC + CC(C)CC=[N] | 290.5 |
| C-C | [CH]=NCC(=O)OC + [CH2]C(C)C | 384.7 |
| C-C | [CH2]C=NCC(=O)OC + C[CH]C | 326.4 |
| C-C | C[CH]CC=NCC(=O)OC + [CH3] | 373.1 |
| C-H | [CH2]OC(=O)CN=CCC(C)C + [H] | 416.6 |
| C-H | COC(=O)[CH]N=CCC(C)C + [H] | 357.4 |
| C-H | COC(=O)CN=[C]CC(C)C + [H] | 406.2 |
| C-H | COC(=O)CN=C[CH]C(C)C + [H] | 370.3 |
| C-H | COC(=O)CN=CC[C](C)C + [H] | 406.1 |
| C-H | [CH2]C(C)CC=NCC(=O)OC + [H] | 425.9 |